**Bonds broken and formed (computed, gas phase, 298.15 K, bond dissociation enthalpies in kJ/mol, machine-learned potential, ±2 kJ/mol)**

CC(C)c1cccc(CS)c1 + Cl (hydrogen chloride) -> SCc1cccc(Cl)c1 + CCC (propane): ΔH 36.0 kJ/mol
  broken: C-C in CC(C)c1cccc(CS)c1 422.0, Cl-H in Cl (hydrogen chloride) 431.1
  formed: C-Cl in SCc1cccc(Cl)c1 405.3, C-H in CCC (propane) 411.8

CCCc1cccc(C=[N+]=[N-])c1 + BrBr (bromine) -> CCCc1cccc(Br)c1 + [N-]=[N+]=CBr: ΔH 32.8 kJ/mol
  broken: C-C in CCCc1cccc(C=[N+]=[N-])c1 435.3, Br-Br in BrBr (bromine) 192.5
  formed: C-Br in CCCc1cccc(Br)c1 344.1, C-Br in [N-]=[N+]=CBr 250.9